Enthalpies of isomers, calculated (gas phase, 298.15 K)

C18H18N2O4 (±1.4 kJ/mol)

isomer: enthalpy above the lowest of these (kJ/mol)
NNc1cc(O[C@H]2CC[C@@H]2C=O)ccc1C(=O)Oc1ccccc1: 0
NNc1cc(O[C@H]2CC[C@H]2C=O)ccc1C(=O)Oc1ccccc1: 6

C5H3FN4O2 (±2 kJ/mol)

Fc1ocnc1Cc1nnon1: 0
C#CNC(=O)n1nnc(O)c1F: 1

C5H9ClO2 (±0.8 kJ/mol)

OCCCO/C=C\Cl: 0
OCCCO/C=C/Cl: 2

C15H12ClNO4 (±1.3 kJ/mol)

C[C@H](C#N)c1c(Cl)ccc(/C=C(\O)C(=O)O)c1/C=C/C=O: 0
C[C@H](C#N)c1c(Cl)ccc(/C=C(\O)C(=O)O)c1/C=C\C=O: 2
C[C@H](C#N)c1c(Cl)ccc(/C=C(/O)C(=O)O)c1/C=C/C=O: 20
C[C@H](C#N)c1c(Cl)ccc(/C=C(/O)C(=O)O)c1/C=C\C=O: 24